Reaction enthalpies from bond strengths, calculated (isolated molecules, 298.15 K, bond dissociation enthalpies in kcal/mol, from a machine-learned potential, ±0.5 kcal/mol)

NC1CCSCC1F + Cl → NC1(Cl)CCSCC1F + [H][H]
Broken: C-H in NC1CCSCC1F 91.2, Cl-H in Cl 103.0
Formed: C-Cl in NC1(Cl)CCSCC1F 80.9, H-H in [H][H] 104.1
ΔH = 194.2 - 185.0 = 9.2 kcal/mol